**Reaction enthalpies from bond strengths, computed (gas phase, 298.15 K, bond dissociation enthalpies in kcal/mol, machine-learned potential, ±0.5 kcal/mol)**

COC(=O)CC=CCCO + S -> OCCC=CS + COC(C)=O; broken C-C in COC(=O)CC=CCCO 98.4, S-H in S 90.9; formed C-S in OCCC=CS 87.1, C-H in COC(C)=O 98.5; ΔH 189.3 - 185.6 = 3.7 kcal/mol